## Calculated isomers (gas phase, 298.15 K)

### C9H13N5O4S (±0.3 kcal/mol)

| isomer | ΔH relative to the lowest isomer listed (kcal/mol) |
| --- | --- |
| COC(=O)N(c1nc(C)n[nH]1)[C@@H]1OCS[C@H]1C(N)=O | 0.0 |
| COC(=O)N(c1nc(C)n[nH]1)[C@@H]1OCS[C@@H]1C(N)=O | 1.5 |

### C19H23FN2O (±0.3 kcal/mol)

| isomer | ΔH relative to the lowest isomer listed (kcal/mol) |
| --- | --- |
| Fc1ccc(CCCc2cc[nH]c2)c(/N=C\[C@@H]2CCCOC2)c1 | 0.0 |
| Fc1ccc(CCCc2cc[nH]c2)c(/N=C/[C@@H]2CCCOC2)c1 | 2.0 |

### C13H11F (±0.6 kcal/mol)

| isomer | ΔH relative to the lowest isomer listed (kcal/mol) |
| --- | --- |
| Cc1cccc(-c2ccc(F)cc2)c1 | 0.0 |
| Cc1ccc(-c2ccc(F)cc2)cc1 | 0.1 |
| Fc1ccccc1Cc1ccccc1 | 4.2 |
| Fc1ccc(C2C=CC=CC=C2)cc1 | 39.1 |
| C#CCC(=C)/C=C/c1ccc(F)cc1 | 66.4 |
| C#CC[C@@H]1C=C(c2ccc(F)cc2)C1 | 75.2 |

### C14H13FN4O2S (±0.3 kcal/mol)

| isomer | ΔH relative to the lowest isomer listed (kcal/mol) |
| --- | --- |
| CS[C@@H]1c2c(ncn2/C=C(\O)C#Cc2conn2)CC[C@@H]1F | 0.0 |
| CS[C@@H]1c2c(ncn2/C=C(/O)C#Cc2conn2)CC[C@H]1F | 0.3 |
| CS[C@@H]1c2c(ncn2/C=C(\O)C#Cc2conn2)CC[C@H]1F | 0.4 |
| CS[C@@H]1c2c(ncn2/C=C(/O)C#Cc2conn2)CC[C@@H]1F | 1.2 |